## Calculated conformers of C=Cc1ccc(CCCc2ccccn2)o1 (gas phase, atoms numbered as in the SMILES, hydrogens last, ±0.4 kJ/mol)

| conformer | shape | ΔE (kJ/mol) |
| --- | --- | --- |
| 1 | C1-C2-C3-C4 179°; C5-C6-C7-C8 118°; C6-C7-C8-C9 -55°; C7-C8-C9-C10 -59°; C8-C9-C10-C11 124° | 0.00 |
| 2 | C1-C2-C3-C4 -176°; C5-C6-C7-C8 -84°; C6-C7-C8-C9 -57°; C7-C8-C9-C10 -62°; C8-C9-C10-C11 128° | 1.44 |
| 3 | C1-C2-C3-C4 -177°; C5-C6-C7-C8 -81°; C6-C7-C8-C9 -56°; C7-C8-C9-C10 -62°; C8-C9-C10-C11 130° | 1.48 |
| 4 | C1-C2-C3-C4 -179°; C5-C6-C7-C8 120°; C6-C7-C8-C9 -61°; C7-C8-C9-C10 -179°; C8-C9-C10-C11 -103° | 3.25 |
| 5 | C1-C2-C3-C4 180°; C5-C6-C7-C8 100°; C6-C7-C8-C9 -66°; C7-C8-C9-C10 -65°; C8-C9-C10-C11 -82° | 3.51 |